Deprotonation enthalpies (calculated, gas phase, 298.15 K, machine-learned potential, ±2 kJ/mol):

**N#CCC1CSCS1**

{"ion_formed": "N#C[CH-]C1CSCS1", "atom": "C", "deprotonation_enthalpy_kj_per_mol": 1506}

**NCc1cnc(O)nc1**

{"ion_formed": "NCc1cnc([O-])nc1", "atom": "O", "deprotonation_enthalpy_kj_per_mol": 1428}
{"ion_formed": "[NH-]Cc1cnc(O)nc1", "atom": "N", "deprotonation_enthalpy_kj_per_mol": 1595}